# Bond lengths and angles (computed, gas phase, atoms numbered as in the SMILES, hydrogens last)

## CN(C)[C@H]1C[C@H]2NCCC[C@@]2(S(=O)(=O)c2cnsc2Br)[C@@H]1C=O

bond,length (Å)
C1-N2,1.459
N2-C3,1.460
N2-C4,1.468
C4-C5,1.546
C5-C6,1.524
C6-N7,1.456
N7-C8,1.455
C8-C9,1.522
C9-C10,1.525
C10-C11,1.532
C11-S12,1.811
S12=O13,1.432
S12=O14,1.436
S12-C15,1.759
C15:C16,1.423
C16:N17,1.315
N17:S18,1.645
S18:C19,1.702
C19-Br20,1.855
C11-C21,1.551
C21-C22,1.514
C22=O23,1.208
C21-C4,1.547
C11-C6,1.554
C19:C15,1.377

angle,value (degrees)
C1-N2-C3,107.5
C1-N2-C4,110.2
C3-N2-C4,111.1
N2-C4-C5,111.8
N2-C4-C21,110.3
C5-C4-C21,105.6
C4-C5-C6,106.1
C5-C6-N7,108.4
C5-C6-C11,104.5
N7-C6-C11,112.4
C6-N7-C8,114.0
N7-C8-C9,112.9
C8-C9-C10,110.2
C9-C10-C11,112.3

## CN(C)[C@H]1C[C@@H]2NCCC[C@]2(S(=O)(=O)c2cnsc2Br)[C@H]1C=O

bond,length (Å)
C1-N2,1.456
N2-C3,1.458
N2-C4,1.456
C4-C5,1.536
C5-C6,1.555
C6-N7,1.449
N7-C8,1.453
C8-C9,1.517
C9-C10,1.525
C10-C11,1.539
C11-S12,1.810
S12=O13,1.436
S12=O14,1.429
S12-C15,1.763
C15:C16,1.425
C16:N17,1.316
N17:S18,1.644
S18:C19,1.700
C19-Br20,1.858
C11-C21,1.545
C21-C22,1.521
C22=O23,1.208
C21-C4,1.550
C11-C6,1.551
C19:C15,1.378

angle,value (degrees)
C1-N2-C3,108.8
C1-N2-C4,110.4
C3-N2-C4,110.8
N2-C4-C5,113.3
N2-C4-C21,111.8
C5-C4-C21,103.7
C4-C5-C6,107.7
C5-C6-N7,117.2
C5-C6-C11,104.1
N7-C6-C11,112.4
C6-N7-C8,114.6
N7-C8-C9,108.2
C8-C9-C10,109.6
C9-C10-C11,114.1

## C#C/C=C\N[C@H](C=C)CC

bond,length (Å)
C1#C2,1.211
C2-C3,1.419
C3=C4,1.351
C4-N5,1.367
N5-C6,1.449
C6-C7,1.508
C7=C8,1.332
C6-C9,1.529
C9-C10,1.520

angle,value (degrees)
C1-C2-C3,176.9
C2-C3-C4,120.9
C3-C4-N5,125.0
C4-N5-C6,120.4
N5-C6-C7,113.7
N5-C6-C9,109.8
C7-C6-C9,110.6
C6-C7-C8,125.2
C6-C9-C10,113.1

## CC(=O)Nc1ncccc1N(C)C

bond,length (Å)
C1-C2,1.500
C2=O3,1.216
C2-N4,1.385
N4-C5,1.388
C5:N6,1.323
N6:C7,1.341
C7:C8,1.379
C8:C9,1.396
C9:C10,1.383
C10-N11,1.419
N11-C12,1.452
N11-C13,1.463
C10:C5,1.419

angle,value (degrees)
C1-C2-O3,122.5
C1-C2-N4,119.4
O3-C2-N4,118.1
C2-N4-C5,132.4
N4-C5-N6,120.2
N4-C5-C10,116.4
N6-C5-C10,123.3
C5-N6-C7,118.0
N6-C7-C8,123.5
C7-C8-C9,118.2
C8-C9-C10,119.6
C9-C10-N11,124.5
C9-C10-C5,117.3
N11-C10-C5,118.2

## C=C(C)C[C@H](O)[C@H](O)N(C)C

bond,length (Å)
C1=C2,1.337
C2-C3,1.499
C2-C4,1.505
C4-C5,1.529
C5-O6,1.417
C5-C7,1.526
C7-O8,1.424
C7-N9,1.440
N9-C10,1.457
N9-C11,1.460

angle,value (degrees)
C1-C2-C3,121.8
C1-C2-C4,120.7
C3-C2-C4,117.5
C2-C4-C5,115.2
C4-C5-O6,109.5
C4-C5-C7,112.7
O6-C5-C7,108.7
C5-C7-O8,111.0
C5-C7-N9,110.3
O8-C7-N9,111.3
C7-N9-C10,111.7
C7-N9-C11,113.8
C10-N9-C11,109.9